Isomers, computed (isolated molecules, 298.15 K):

**C12H12N2O (±0.7 kcal/mol)**

{"isomer": "C=Cc1c[nH]c2cc(NC(C)=O)ccc12", "enthalpy_above_the_lowest_of_these_kcal_per_mol": 0.0}
{"isomer": "OCCc1nccc(-c2ccccc2)n1", "enthalpy_above_the_lowest_of_these_kcal_per_mol": 3.4}
{"isomer": "CC(=O)Cc1ccc(-c2ccncc2)[nH]1", "enthalpy_above_the_lowest_of_these_kcal_per_mol": 6.1}
{"isomer": "N#Cc1cccc(C(=O)NCC2CC2)c1", "enthalpy_above_the_lowest_of_these_kcal_per_mol": 19.8}
{"isomer": "C#C[C@@H]1CCc2cc(C(N)=O)ncc2C1", "enthalpy_above_the_lowest_of_these_kcal_per_mol": 20.5}
{"isomer": "CC(=O)C[C@@H]1N[C@@H]1c1ccc(C#N)cc1", "enthalpy_above_the_lowest_of_these_kcal_per_mol": 30.5}

**C9H18N2O2 (±0.2 kcal/mol)**

{"isomer": "CC(C)(C)[C@@H]1CN[C@](O)(C(N)=O)C1", "enthalpy_above_the_lowest_of_these_kcal_per_mol": 0.0}
{"isomer": "CC(C)(C)[C@@H]1CN[C@@](O)(C(N)=O)C1", "enthalpy_above_the_lowest_of_these_kcal_per_mol": 0.2}

**C13H16O3 (±0.3 kcal/mol)**

{"isomer": "C=C(CCO)CO/C=C\\Oc1ccccc1", "enthalpy_above_the_lowest_of_these_kcal_per_mol": 0.0}
{"isomer": "C=C(CCO)CO/C=C/Oc1ccccc1", "enthalpy_above_the_lowest_of_these_kcal_per_mol": 0.5}